## Conformers, computed (isolated molecules, atoms numbered as in the SMILES, hydrogens last, ±0.1 kcal/mol)

### CC(=O)ONC(=O)Nc1ccc(C)cc1

conformer	shape	ΔE (kcal/mol)
1	C1-C2-O4-N5 179°; C2-O4-N5-C6 -106°; O4-N5-C6-O7 160°; N5-C6-N8-C9 -175°; C6-N8-C9-C10 -1°	0.00
2	C1-C2-O4-N5 178°; C2-O4-N5-C6 111°; O4-N5-C6-O7 -159°; N5-C6-N8-C9 174°; C6-N8-C9-C10 -177°; hydrogen bond N5-H···O3 2.05 Å	0.02
3	C1-C2-O4-N5 -171°; C2-O4-N5-C6 81°; O4-N5-C6-O7 2°; N5-C6-N8-C9 175°; C6-N8-C9-C10 1°	1.25
4	C1-C2-O4-N5 -171°; C2-O4-N5-C6 -96°; O4-N5-C6-O7 -127°; N5-C6-N8-C9 -179°; C6-N8-C9-C10 7°; hydrogen bond N8-H···O3 1.98 Å	1.36
5	C1-C2-O4-N5 -3°; C2-O4-N5-C6 -121°; O4-N5-C6-O7 -161°; N5-C6-N8-C9 176°; C6-N8-C9-C10 173°	2.54

### CC(=O)ONC(=O)Nc1ccc([N+](=O)[O-])cc1

conformer	shape	ΔE (kcal/mol)
1	C1-C2-O4-N5 -179°; C2-O4-N5-C6 109°; O4-N5-C6-O7 -160°; N5-C6-N8-C9 175°; C6-N8-C9-C10 -179°	0.00
2	C1-C2-O4-N5 -170°; C2-O4-N5-C6 -96°; O4-N5-C6-O7 -128°; N5-C6-N8-C9 -179°; C6-N8-C9-C10 9°; hydrogen bond N8-H···O3 1.95 Å	1.09
3	C1-C2-O4-N5 172°; C2-O4-N5-C6 -79°; O4-N5-C6-O7 -3°; N5-C6-N8-C9 -176°; C6-N8-C9-C10 4°	1.21
4	C1-C2-O4-N5 -6°; C2-O4-N5-C6 -122°; O4-N5-C6-O7 -162°; N5-C6-N8-C9 175°; C6-N8-C9-C10 -7°	2.87
5	C1-C2-O4-N5 -172°; C2-O4-N5-C6 73°; O4-N5-C6-O7 13°; N5-C6-N8-C9 5°; C6-N8-C9-C10 143°	3.29

### CC(C)(C)NC(=O)NC#N

conformer	shape	ΔE (kcal/mol)
1	C1-C2-N5-C6 -61°; C2-N5-C6-O7 -1°; N5-C6-N8-C9 1°	0.00
2	C1-C2-N5-C6 -60°; C2-N5-C6-O7 -6°; N5-C6-N8-C9 176°	4.51
3	C1-C2-N5-C6 -62°; C2-N5-C6-O7 179°; N5-C6-N8-C9 -179°	7.91

### CC(C)(C)NC(=O)NCF

conformer	shape	ΔE (kcal/mol)
1	C1-C2-N5-C6 -179°; C2-N5-C6-O7 -4°; N5-C6-N8-C9 6°; C6-N8-C9-F10 -73°	0.00
2	C1-C2-N5-C6 -64°; C2-N5-C6-O7 7°; N5-C6-N8-C9 -166°; C6-N8-C9-F10 82°	0.09

### CC(C)(C)NC(=O)NCO

conformer	shape	ΔE (kcal/mol)
1	C1-C2-N5-C6 -63°; C2-N5-C6-O7 6°; N5-C6-N8-C9 -173°; C6-N8-C9-O10 63°; N8-C9-O10-H24 -67°; hydrogen bond O10-H···O7 2.26 Å	0.00
2	C1-C2-N5-C6 -178°; C2-N5-C6-O7 -6°; N5-C6-N8-C9 23°; C6-N8-C9-O10 -77°; N8-C9-O10-H24 -54°; hydrogen bond N5-H···O10 2.16 Å	1.67
3	C1-C2-N5-C6 170°; C2-N5-C6-O7 -150°; N5-C6-N8-C9 172°; C6-N8-C9-O10 -62°; N8-C9-O10-H24 67°; hydrogen bond O10-H···O7 2.21 Å	2.71

### CC(C)(C)NC(=O)NCc1ccccc1

conformer	shape	ΔE (kcal/mol)
1	C1-C2-N5-C6 65°; C2-N5-C6-O7 -10°; N5-C6-N8-C9 167°; C6-N8-C9-C10 -88°; N8-C9-C10-C11 -107°	0.00
2	C1-C2-N5-C6 -57°; C2-N5-C6-O7 -11°; N5-C6-N8-C9 21°; C6-N8-C9-C10 -78°; N8-C9-C10-C11 -38°	0.05
3	C1-C2-N5-C6 -58°; C2-N5-C6-O7 -9°; N5-C6-N8-C9 168°; C6-N8-C9-C10 -91°; N8-C9-C10-C11 60°	0.06
4	C1-C2-N5-C6 -58°; C2-N5-C6-O7 -10°; N5-C6-N8-C9 168°; C6-N8-C9-C10 -180°; N8-C9-C10-C11 -75°	1.02